Calculated isomers (isolated molecules, 298.15 K)

C16H28N6O2 (±1 kcal/mol)

isomer: ΔH relative to the lowest isomer listed (kcal/mol)
C[C@@H](C/C=C/[C@H]1C[C@@H]2CC[C@@H](CCO)[C@H]2CN1)N(N)c1nnon1: 86.1
CC[C@@H]1CN[C@@H](/N=N/[C@@H]2OCNC[C@H]2CCCc2c[nH]cn2)OC1: 39.8
CC(=O)[C@@H]1CCN[C@@]([C@H](C)C(N)=O)(N(C)C)[C@@H]1[C@H](C)n1cncn1: 0.0

C10H11ClOSi (±0.2 kcal/mol)

O=C[C@@H]([SiH3])/C=C\c1ccc(Cl)cc1: 1.8
O=C[C@@H]([SiH3])/C=C/c1ccc(Cl)cc1: 0.0

C7H14BNO2 (±0.2 kcal/mol)

OB(O)N1CC[C@@H]2CCC[C@H]21: 12.5
OB(O)N1CC[C@@H]2CCC[C@@H]21: 0.0

C7H18BN3O4 (±0.2 kcal/mol)

COCCO[C@@H]1C[C@]1(NCNN)B(O)O: 2.6
COCCO[C@@H]1C[C@@]1(NCNN)B(O)O: 0.0